## Heart of single atoms of C, C20, calculated

Start (Å):
C (0.12, 1.33, 0.11); C (0.48, 2.46, -0.01); C (1.60, 3.04, 0.05); C (2.88, 2.88, 0.02); C (3.83, 2.14, -0.01); C (4.14, 0.94, -0.00); C (3.77, -0.15, 0.09); C (2.95, -1.30, -0.08); C (2.05, -2.07, -0.07); C (1.12, -2.87, 0.00); C (0.27, -3.82, -0.00); C (-1.17, -2.87, 0.01); C (-1.98, -2.14, 0.08); C (-2.84, -1.25, -0.02); C (-3.79, -0.19, -0.03); C (-4.09, 0.94, -0.06); C (-3.80, 2.10, 0.01); C (-2.92, 2.93, -0.02); C (-1.67, 3.12, -0.07); C (-0.60, 2.44, 0.01)

Relaxed: C20
Energy released: 1852 kJ/mol, ±2%

* * *

## House of single atoms of N, N16

Start (Å):
N -3.17 0.11 -0.05
N -1.58 0.04 0.04
N -0.18 0.01 0.00
N 1.30 0.04 0.10
N 2.61 0.03 -0.06
N 3.15 1.12 0.02
N 3.18 2.58 -0.05
N 3.04 4.00 -0.01
N 2.16 5.18 0.10
N 1.11 5.99 -0.06
N 0.13 7.11 -0.00
N -0.96 6.38 0.12
N -1.92 5.40 -0.11
N -2.95 4.22 -0.11
N -3.08 2.92 -0.03
N -3.15 1.39 0.04

Relaxed: N4, 2 N3 and 3 N2 (nitrogen)
Energy released: 2946 kJ/mol, ±2%

Relaxed positions (Å):
N (-3.55, 1.88, -1.45); N (-0.68, 2.38, -0.12); N (0.08, 1.62, -0.38); N (1.84, -1.40, 0.65); N (2.58, -0.70, 0.23); N (5.15, 1.51, 0.27); N (4.28, 1.91, -0.41); N (3.40, 2.30, -1.09); N (2.36, 5.04, 0.21); N (1.29, 5.16, -0.01); N (-1.40, 6.43, 1.24); N (-1.81, 5.95, 0.26); N (-2.22, 5.46, -0.74); N (-3.55, 3.44, 1.47); N (-3.80, 2.99, 0.46); N (-4.26, 2.57, -0.64)

Heated to 2200 K, 1.5 ps at each temperature: 2 N3 and 5 N2 (nitrogen)

* * *

## Pair of linked rings of single atoms of B and N, B12N12

Start (Å):
B (3.22, 0.08, 0.07); B (2.77, 1.56, 0.08); B (1.55, 2.74, -0.01); B (-0.03, 3.14, -0.10); B (-1.69, 2.83, 0.01); B (-2.74, 1.66, -0.10); B (-3.20, -0.09, 0.03); B (-2.77, -1.57, 0.00); B (-1.67, -2.89, 0.04); B (0.08, -3.21, -0.05); B (1.62, -2.66, 0.02); B (2.81, -1.56, 0.06); N (6.58, -0.05, 0.08); N (5.99, -0.01, 1.62); N (4.85, -0.05, 2.64); N (3.20, -0.01, 3.16); N (1.75, -0.06, 2.88); N (0.45, -0.02, 1.59); N (0.24, -0.09, 0.09); N (0.69, 0.03, -1.62); N (1.69, 0.04, -3.01); N (3.33, 0.10, -3.20); N (4.86, 0.03, -2.61); N (6.03, -0.05, -1.62)

Relaxed: B12N6 and 3 N2
Energy released: 1069 kcal/mol, ±2%

Relaxed positions (Å):
B (1.86, 0.16, -0.47); B (0.78, 1.41, -1.08); B (-0.19, 2.78, -1.14); B (-1.09, 4.01, -1.49); B (-2.58, 3.83, -1.31); B (-1.90, 2.47, -1.08); B (-0.87, 1.22, -0.80); B (0.11, 0.02, -0.47); B (0.95, -1.38, -0.30); B (1.79, -2.61, 0.11); B (3.25, -2.49, 0.71); B (2.55, -1.05, 0.27); N (6.16, -1.55, 1.98); N (5.29, -2.18, 1.67); N (4.40, -3.00, 1.37); N (2.24, -1.30, 3.86); N (1.65, -1.54, 4.76); N (-1.75, 0.37, 3.11); N (-0.79, 0.90, 3.04); N (2.19, 1.18, -1.70); N (2.29, 0.73, -2.87); N (2.48, 0.31, -3.89); N (5.03, -0.89, -2.35); N (5.79, -1.52, -1.86)

Heated to 2200 K, 1.5 ps at each temperature: B12N4 and 4 N2

* * *

## Spiral of single atoms of F and Li, Li17F11

Start (Å):
Li -1.64 -0.04 -0.03
Li -1.26 -1.64 -0.04
Li 0.11 -2.37 -0.04
Li 1.78 -2.18 0.03
F 2.98 -0.84 0.01
Li 3.16 0.58 0.03
F 2.71 2.14 -0.05
F 1.47 3.33 0.04
Li 0.04 3.89 0.04
F -1.46 3.91 0.05
Li -2.99 3.02 -0.00
F -4.21 1.94 -0.09
F -4.62 0.24 -0.11
Li -4.74 -1.23 0.07
Li -4.33 -2.89 0.02
Li -3.26 -4.20 -0.01
F -1.88 -4.87 0.01
Li -0.27 -5.47 -0.05
Li 1.37 -5.55 0.07
F 2.99 -4.97 0.00
Li 4.22 -3.93 0.06
F 5.37 -2.83 -0.03
Li 6.14 -1.35 -0.00
Li 6.25 0.28 -0.01
F 6.14 1.89 -0.06
F 5.70 3.41 -0.05
Li 4.60 4.65 -0.09
Li 3.56 6.06 -0.01

Relaxed: Li17F11
Energy released: 930 kcal/mol, ±2%

Relaxed positions (Å):
Li -4.16 1.33 -0.04
Li -4.41 -1.73 -0.28
Li -1.18 -2.74 -0.33
Li 3.89 -2.17 -0.03
F 4.01 -0.48 -0.00
Li 3.84 1.34 0.02
F 3.40 3.00 0.03
F 2.38 5.75 0.06
Li 1.91 4.06 0.01
F 0.36 3.23 -0.04
Li -1.28 3.01 -0.05
F -2.88 2.37 -0.05
F -5.17 -0.11 -0.07
Li -6.77 -0.77 0.08
Li -6.93 -3.61 -0.28
Li -3.75 -4.58 0.06
F -2.79 -5.95 0.15
Li -1.14 -5.67 0.05
Li 1.48 -4.06 -0.11
F 3.21 -3.83 -0.08
Li 4.51 -5.01 -0.05
F 6.18 -4.82 0.02
Li 6.95 -3.33 0.08
Li 5.80 -0.11 0.09
F 5.67 1.60 0.11
F 5.56 5.05 0.18
Li 5.20 3.37 0.12
Li 4.06 5.85 0.13

Heated to 2200 K, 1.5 ps at each temperature: Li8F5, Li5F5 and Li4F

* * *

## Table of single atoms of H and O, H18O4

Start (Å):
H -1.93 -1.25 -0.09
H -0.92 -1.22 0.12
H -0.15 -1.32 -0.02
H 0.96 -1.28 0.05
H 1.78 -1.25 -0.02
H 1.82 -0.53 0.01
H 2.02 0.29 -0.07
H 1.90 1.32 0.02
H 0.90 1.27 0.05
H 0.08 1.27 -0.05
H -0.88 1.21 0.01
H -1.59 1.25 -0.02
H -1.84 0.59 0.03
H -1.94 -0.45 0.03
O -1.92 -1.32 -0.89
O -1.82 -1.21 -1.86
H -1.97 1.19 -0.93
H -1.92 1.30 -1.90
O 1.87 -1.33 -1.03
O 1.91 -1.34 -1.92
H 1.84 1.38 -0.92
H 1.98 1.22 -1.94

Relaxed: HO2, 8 H2 (hydrogen), O2 and H
Energy released: 4247 kJ/mol, ±2%

* * *

## Wheel of single atoms of H and O, H22O5

Start (Å):
H 2.70 -0.01 -0.03
H 2.41 0.93 -0.01
H 1.99 1.71 0.05
H 1.34 2.36 0.04
H 0.42 2.54 0.01
H -0.53 2.58 0.05
H -1.29 2.29 0.01
H -1.98 1.65 0.02
H -2.52 0.97 0.09
H -2.71 0.02 -0.04
H -2.41 -0.86 -0.02
H -2.02 -1.70 -0.05
H -1.37 -2.40 -0.06
H -0.46 -2.56 -0.06
H 0.48 -2.59 -0.02
H 1.38 -2.27 -0.00
H 2.09 -1.62 0.02
H 2.43 -0.70 0.09
O -1.82 -0.03 -0.02
O -0.98 0.03 -0.04
O 0.05 0.03 -0.08
O 0.81 0.11 -0.09
O 1.78 -0.04 -0.04
H 0.01 -1.81 -0.09
H 0.06 -1.00 0.03
H -0.05 0.81 -0.03
H -0.09 1.77 -0.03

Relaxed: H2O2, H2O, HO2, 8 H2 and H
Energy released: 13586 kJ/mol, ±2%

Relaxed positions (Å):
H 3.95 -0.77 0.31
H 4.64 2.52 0.72
H 4.80 3.25 0.75
H 2.19 5.74 0.27
H 0.25 2.95 -0.69
H -2.21 5.23 0.02
H -2.93 5.39 -0.05
H -2.55 1.86 -0.57
H -2.71 2.17 0.09
H -1.99 0.45 0.47
H -2.60 -1.01 0.56
H -3.70 -2.07 -0.47
H -4.01 -2.24 0.18
H -1.30 -6.75 0.47
H -0.82 -6.32 0.10
H 3.00 -3.14 -0.37
H 2.52 -2.59 -0.49
H 2.88 0.30 0.37
O -1.79 -0.49 0.38
O -1.68 -0.64 -1.10
O 0.88 -0.56 -0.87
O 0.94 0.46 -0.02
O 3.81 0.14 0.59
H -0.99 -3.51 0.81
H -0.77 -3.13 0.22
H -0.11 -0.63 -1.09
H 0.00 3.62 -0.89